**Reaction enthalpies from bond strengths (computed, isolated molecules, 298.15 K, bond dissociation enthalpies in kJ/mol, from a machine-learned potential, ±2 kJ/mol)**

COC(=N)CC1CC1 + chlorine (ClCl) -> N=C(CC1CC1)OCCl + hydrogen chloride (Cl): ΔH -117.1 kJ/mol
  broken: C-H in COC(=N)CC1CC1 414.3, Cl-Cl in chlorine (ClCl) 242.0
  formed: C-Cl in N=C(CC1CC1)OCCl 342.3, H-Cl in hydrogen chloride (Cl) 431.1